# Electron affinities of radicals, computed (gas phase, 298.15 K, machine-learned potential, ±0.5 kcal/mol)

radical: anion | electron affinity (kcal/mol)
[O]CC1CCCCO1: [O-]CC1CCCCO1 | 44.4
CN(C)CC=C[O]: CN(C)CC=C[O-] | 44.7
O=C([CH]S)OCCO: O=C([CH-]S)OCCO | 45.6
CC(CF)CC[O]: CC(CF)CC[O-] | 49.4
[O]CCN1CCN=N1: [O-]CCN1CCN=N1 | 52.8
[O]CCOC(=O)CS: O=C(CS)OCC[O-] | 53.3
CC([O])C(O)N(C)C: CC([O-])C(O)N(C)C | 60.4
O=C(C[S])OCCO: O=C(C[S-])OCCO | 60.6
CC(O)C([O])N(C)C: CC(O)C([O-])N(C)C | 61.9
FC(F)C1=CC=C[N]1: FC(F)c1ccc[n-]1 | 64.4
[C]#CCC=CC(C)C: [C-]#CCC=CC(C)C | 68.5
[O]B(O)CCO: [O-]B(O)CCO | 81.1